**Bond strengths, computed (gas phase, 298.15 K, from a machine-learned potential, ±0.5 kcal/mol)**

NCC(CO)CC(N)=O:

bond: radicals formed | bond dissociation enthalpy (kcal/mol)
- C-C: [CH2]N + NC(=O)C[CH]CO | 83.7
- C-C: NC[CH]CC(N)=O + [CH2]O | 87.9
- C-N: [NH2] + [CH2]C(CO)CC(N)=O | 88.4
- C-C: NC[CH]CO + [CH2]C(N)=O | 89.5
- C-C: [CH2]C(CN)CO + N[C]=O | 89.6
- C-H: N[CH]C(CO)CC(N)=O + [H] | 93.4
- C-H: NCC([CH]O)CC(N)=O + [H] | 95.3
- C-H: NC[C](CO)CC(N)=O + [H] | 96.8
- C-O: [CH2]C(CN)CC(N)=O + [OH] | 97.1
- C-H: NCC([CH]C(N)=O)CO + [H] | 98.5
- N-H: [NH]CC(CO)CC(N)=O + [H] | 100.1
- C-N: NCC(CO)C[C]=O + [NH2] | 101.7
- O-H: NCC(C[O])CC(N)=O + [H] | 107.0
- N-H: [NH]C(=O)CC(CN)CO + [H] | 114.1

NC=CC=CC1CO1:

- N-H: [NH]C=CC=CC1CO1 + [H] | 82.1
- C-H: NC=CC=C[C]1CO1 + [H] | 88.4
- C-H: NC=C[C]=CC1CO1 + [H] | 99.6
- C-H: NC=CC=CC1[CH]O1 + [H] | 102.7
- C-N: [NH2] + [CH]=CC=CC1CO1 | 104.4
- C-H: N[C]=CC=CC1CO1 + [H] | 107.6
- C-C: [CH]=CC=CN + [CH]1CO1 | 109.3
- C-H: NC=CC=[C]C1CO1 + [H] | 111.0
- C-H: NC=[C]C=CC1CO1 + [H] | 111.3
- C-C: [CH]=CN + [CH]=CC1CO1 | 119.9

CC(C)OC(=O)CO:

- C-H: CC(C)OC(=O)[CH]O + [H] | 84.9
- C-C: [CH3] + C[CH]OC(=O)CO | 90.3
- C-C: CC(C)O[C]=O + [CH2]O | 90.5
- C-O: [CH2]C(=O)OC(C)C + [OH] | 91.2
- C-O: C[CH]C + [O]C(=O)CO | 94.3
- C-H: C[C](C)OC(=O)CO + [H] | 99.6
- C-H: [CH2]C(C)OC(=O)CO + [H] | 103.2
- C-O: CC(C)[O] + O=[C]CO | 103.3
- O-H: CC(C)OC(=O)C[O] + [H] | 109.9

COCc1nc[nH]n1:

- C-O: C[O] + [CH2]c1nc[nH]n1 | 74.1
- C-O: [CH3] + [O]Cc1nc[nH]n1 | 84.0
- C-H: CO[CH]c1nc[nH]n1 + [H] | 86.8
- C-H: [CH2]OCc1nc[nH]n1 + [H] | 96.4
- C-C: [CH2]OC + [c]1nc[nH]n1 | 105.8
- N-H: COCC1=N[N]C=N1 + [H] | 107.3
- C-H: COCc1n[c][nH]n1 + [H] | 117.9

N#CNCC(=O)O:

- C-N: N#C[NH] + [CH2]C(=O)O | 72.4
- C-H: N#CN[CH]C(=O)O + [H] | 84.4
- C-C: [CH2]NC#N + O=[C]O | 86.8
- N-H: N#C[N]CC(=O)O + [H] | 95.4
- C-O: N#CNC[C]=O + [OH] | 110.6
- C-N: [C]#N + [NH]CC(=O)O | 112.1
- O-H: N#CNCC([O])=O + [H] | 112.7